# Bonds broken and formed (computed, gas phase, 298.15 K, bond dissociation enthalpies in kJ/mol, from a machine-learned potential, ±3 kJ/mol)

N#CCNS(=O)(=O)c1cccc(C#N)c1 + CCl → C + N#CCNS(=O)(=O)c1cc(C#N)ccc1Cl: ΔH -11.0 kJ/mol
  broken: H-C in N#CCNS(=O)(=O)c1cccc(C#N)c1 479.5, C-Cl in CCl 349.7
  formed: H-C in C 438.0, C-Cl in N#CCNS(=O)(=O)c1cc(C#N)ccc1Cl 402.2

N#CCNS(=O)(=O)c1cccc(C(=O)O)c1 + OO → O=C(O)O + N#CCNS(=O)(=O)c1cccc(O)c1: ΔH -279.3 kJ/mol
  broken: C-C in N#CCNS(=O)(=O)c1cccc(C(=O)O)c1 445.4, O-O in OO 209.5
  formed: C-O in O=C(O)O 465.2, C-O in N#CCNS(=O)(=O)c1cccc(O)c1 469.0